## Computed isomers (gas phase, 298.15 K)

### C5H4ClF2NO (±0.5 kcal/mol)

| isomer | ΔH relative to the lowest isomer listed (kcal/mol) |
| --- | --- |
| FC(F)c1cc(CCl)on1 | 0.0 |
| FC(F)c1cc(CCl)no1 | 1.2 |

### C16H22N2O2 (±0.3 kcal/mol)

| isomer | ΔH relative to the lowest isomer listed (kcal/mol) |
| --- | --- |
| O=C(Nc1ccccc1)[C@@H](O)[C@]12CCC[C@H]1CCNC2 | 0.0 |
| O=C(Nc1ccccc1)[C@@H](O)[C@@]12CCC[C@@H]1CCNC2 | 0.5 |
| O=C(Nc1ccccc1)[C@@H](O)[C@@]12CCC[C@H]1CCNC2 | 4.3 |
| O=C(Nc1ccccc1)[C@@H](O)[C@]12CCC[C@@H]1CCNC2 | 4.8 |

### C8H12O2 (±0.5 kcal/mol)

| isomer | ΔH relative to the lowest isomer listed (kcal/mol) |
| --- | --- |
| CC(C)C=C=CCC(=O)O | 0.0 |
| C=CC/C=C/C(=O)CCO | 8.8 |
| COC(=O)C=C=CC(C)C | 9.1 |
| CC(=O)OC=C=CC(C)C | 10.5 |
| O=C(/C=C/C1CC1)CCO | 12.5 |
| CCCC(=O)/C=C/[C@@H]1CO1 | 20.1 |

### C9H13N3S (±0.2 kcal/mol)

| isomer | ΔH relative to the lowest isomer listed (kcal/mol) |
| --- | --- |
| C[C@@H](c1nccnn1)[C@@H]1CCSC1 | 0.0 |
| C[C@@H](c1nccnn1)[C@H]1CCSC1 | 0.2 |

### C7H12O2 (±0.19 kcal/mol)

| isomer | ΔH relative to the lowest isomer listed (kcal/mol) |
| --- | --- |
| C=CC[C@@H](O)/C=C/OC | 0.0 |
| C=CC[C@@H](O)/C=C\OC | 1.6 |

### C9H15NO3 (±0.2 kcal/mol)

| isomer | ΔH relative to the lowest isomer listed (kcal/mol) |
| --- | --- |
| C=C[C@@H](NC(C)=O)OC/C=C/OC | 0.0 |
| C=C[C@@H](NC(C)=O)OC/C=C\OC | 2.3 |